Conformers, calculated (isolated molecules, atoms numbered as in the SMILES, hydrogens last, ±0.004 eV)

O=S(=O)(N[C@]12CC[C@H]1CNC2)[C@@H]1CCC[C@H]2C[C@H]21

| conformer | shape | relative energy (eV) |
| --- | --- | --- |
| 1 | O1-S2-N4-C5 10°; S2-N4-C5-C6 52°; O1-S2-C12-C13 -175° | 0.000 |
| 2 | O1-S2-N4-C5 8°; S2-N4-C5-C6 155°; O1-S2-C12-C13 -175° | 0.012 |
| 3 | O1-S2-N4-C5 111°; S2-N4-C5-C6 -61°; O1-S2-C12-C13 -180° | 0.048 |
| 4 | O1-S2-N4-C5 117°; S2-N4-C5-C6 165°; O1-S2-C12-C13 -58° | 0.052 |
| 5 | O1-S2-N4-C5 21°; S2-N4-C5-C6 151°; O1-S2-C12-C13 178° | 0.057 |

O=S(=O)(N[C@]12CC[C@H]1CNC2)[C@@H]1CCC[C@@H]2C[C@@H]21

| conformer | shape | relative energy (eV) |
| --- | --- | --- |
| 1 | O1-S2-N4-C5 12°; S2-N4-C5-C6 154°; O1-S2-C12-C13 50° | 0.000 |
| 2 | O1-S2-N4-C5 111°; S2-N4-C5-C6 -62°; O1-S2-C12-C13 177° | 0.014 |
| 3 | O1-S2-N4-C5 -1°; S2-N4-C5-C6 -68°; O1-S2-C12-C13 -67° | 0.016 |
| 4 | O1-S2-N4-C5 -2°; S2-N4-C5-C6 159°; O1-S2-C12-C13 -69° | 0.017 |
| 5 | O1-S2-N4-C5 -98°; S2-N4-C5-C6 40°; O1-S2-C12-C13 59° | 0.035 |

OCC/C(Cc1ccccc1)=N/O

| conformer | shape | relative energy (eV) |
| --- | --- | --- |
| 1 | H14-O1-C2-C3 -64°; O1-C2-C3-C4 65°; C2-C3-C4-C5 171°; C3-C4-C5-C6 -78°; C4-C5-C6-C7 -64°; hydrogen bond O1-H···N12 2.15 Å | 0.000 |
| 2 | H14-O1-C2-C3 64°; O1-C2-C3-C4 -64°; C2-C3-C4-C5 180°; C3-C4-C5-C6 -75°; C4-C5-C6-C7 121°; hydrogen bond O1-H···N12 2.17 Å | 0.016 |
| 3 | H14-O1-C2-C3 45°; O1-C2-C3-C4 -70°; C2-C3-C4-C5 -117°; C3-C4-C5-C6 69°; C4-C5-C6-C7 -109°; hydrogen bond O1-H···N12 2.08 Å | 0.056 |
| 4 | H14-O1-C2-C3 36°; O1-C2-C3-C4 -68°; C2-C3-C4-C5 -90°; C3-C4-C5-C6 -77°; C4-C5-C6-C7 -62°; hydrogen bond O1-H···N12 2.30 Å | 0.064 |